Tautomeric equilibria, computed (gas phase, 298.15 K, machine-learned potential, ±0.018 eV)

tautomer A,tautomer B,ΔH (A to B) (eV),ΔG (A to B) (eV)
CCC=C(O)OCSC,CCCC(=O)OCSC,-1.131,-1.104